Distorted molecules: computed positions (Å) and forces (meV/Å, ±9); atoms in the order of the SMILES, hydrogens last

C=C[C@@H](F)OC/C=C/C

Energy above the relaxed shape: 3381 meV

20
positions, forces
C 1.388 -2.391 -2.090 264 577 -260
C 0.528 -1.380 -2.424 1361 -1933 -497
C 0.274 -0.176 -1.644 2002 423 3585
F 0.739 1.025 -2.259 -355 -1374 444
O -1.077 -0.078 -1.442 -218 -1094 -416
C -1.513 0.813 -0.479 7533 4540 300
C -1.039 0.600 0.890 -1364 -4605 3123
C -0.175 1.234 1.709 -2568 -6567 2283
C 0.322 0.803 3.114 -10535 1629 -523
H 1.971 -2.344 -1.089 -916 -248 -2002
H 1.592 -3.214 -2.889 -459 1395 1980
H -0.057 -1.490 -3.314 -125 91 -539
H 0.955 -0.328 -0.573 -2028 945 -2732
H -0.984 1.856 -0.686 -1075 -1507 -254
H -2.454 1.048 -0.527 -5470 301 -614
H -1.578 -0.456 1.303 1739 2672 -592
H 0.261 2.034 1.491 3287 6762 -2745
H 1.206 0.539 3.251 8140 -1632 513
H -0.267 -0.087 3.394 88 132 -73
H -0.017 1.551 3.894 698 -508 -981

COC[C@@](O)(C#N)CS

Energy above the relaxed shape: 338 meV

18
positions, forces
C 2.172 0.258 -1.790 -2039 -830 -1286
O 1.027 0.459 -1.001 -797 600 599
C 0.658 -0.640 -0.206 2528 -988 -1041
C -0.453 -0.329 0.712 -64 1602 1195
O -0.712 -1.479 1.437 -1809 -429 814
C 0.037 0.722 1.683 77 1614 891
N 0.319 1.583 2.432 -424 -1552 -1244
C -1.670 0.225 -0.035 -293 -1859 -1063
S -3.113 0.456 1.011 -169 -264 -16
H 1.998 -0.610 -2.467 214 534 163
H 3.007 0.056 -1.215 1795 -345 1309
H 2.303 1.160 -2.355 138 283 -316
H 0.386 -1.474 -0.847 -369 -274 -147
H 1.552 -1.003 0.364 -702 297 -89
H -1.581 -1.324 1.920 1433 -262 -815
H -1.935 -0.586 -0.814 187 1289 1181
H -1.428 1.127 -0.558 206 416 -246
H -2.620 1.476 1.710 87 168 112

OCC/C=C/C=C\C=C\Br

Energy above the relaxed shape: 969 meV

21
positions, forces
O 0.736 -0.029 -3.189 -18 69 121
C -0.640 0.248 -3.364 -375 43 -190
C -1.267 0.847 -2.109 -3192 729 -595
C -1.228 -0.124 -0.974 -337 78 -188
C -0.435 -0.005 0.103 9 68 24
C -0.401 -0.991 1.165 -30 -65 -35
C 0.338 -0.931 2.292 33 41 3
C 1.243 0.141 2.654 22 -17 53
C 1.906 0.129 3.816 -13 21 -55
Br 3.083 1.499 4.327 -5 -2 -8
H 0.829 -0.544 -2.382 11 -20 -6
H -1.184 -0.657 -3.655 12 16 8
H -0.701 0.957 -4.188 4 -26 17
H -2.611 1.204 -2.402 4099 -1080 881
H -0.726 1.756 -1.845 -253 111 -42
H -1.863 -1.002 -1.056 22 -3 -17
H 0.195 0.873 0.185 15 30 17
H -1.044 -1.854 1.029 18 23 0
H 0.256 -1.746 3.001 -16 -2 5
H 1.386 0.972 1.977 -4 7 -8
H 1.817 -0.659 4.548 1 -21 13